Conformers of CP(C)/C=C/[C@@H]1CC[C@@H](F)[C@H](S)[C@@H](O)C1, computed (gas phase, atoms numbered as in the SMILES, hydrogens last, ±0.1 kcal/mol)

{"conformer": "1", "shape": "C1-P2-C4-C5 129°; C4-C5-C6-C7 125°; C9-C11-S12-H31 77°; C11-C13-O14-H33 -42°", "energy_above_the_lowest_kcal_per_mol": 0.00}
{"conformer": "2", "shape": "C1-P2-C4-C5 134°; C4-C5-C6-C7 0°; C9-C11-S12-H31 77°; C11-C13-O14-H33 -43°", "energy_above_the_lowest_kcal_per_mol": 0.58}
{"conformer": "3", "shape": "C1-P2-C4-C5 20°; C4-C5-C6-C7 -107°; C9-C11-S12-H31 77°; C11-C13-O14-H33 -42°", "energy_above_the_lowest_kcal_per_mol": 0.81}
{"conformer": "4", "shape": "C1-P2-C4-C5 130°; C4-C5-C6-C7 -115°; C9-C11-S12-H31 46°; C11-C13-O14-H33 -173°", "energy_above_the_lowest_kcal_per_mol": 1.22}
{"conformer": "5", "shape": "C1-P2-C4-C5 -173°; C4-C5-C6-C7 128°; C9-C11-S12-H31 77°; C11-C13-O14-H33 -42°", "energy_above_the_lowest_kcal_per_mol": 1.96}